## Electron affinities of radicals, calculated (isolated molecules, 298.15 K, from a machine-learned potential, ±0.5 kcal/mol)

radical: anion; electron affinity (kcal/mol)
[O]C(=O)c1ccc(C=O)nn1: O=Cc1ccc(C(=O)[O-])nn1; 95.0